# Geometry and vibrations, computed (gas phase, Å, at the energy minimum)

## C=C[C@@H](OC(=O)CC(C)C)c1ccc(F)cc1, C14H17FO2

Harmonic vibrations (cm^-1): 20, 36, 40, 69, 73, 81, 109, 137, 186, 207, 231, 236, 258, 289, 307, 326, 375, 396, 418, 422, 426, 452, 509, 556, 584, 640, 645, 663, 733, 744, 814, 832, 849, 854, 872, 898, 931, 941, 949, 962, 968, 981, 984, 989, 1019, 1031, 1036, 1112, 1117, 1135, 1154, 1177, 1203, 1225, 1237, 1265, 1284, 1287, 1317, 1320, 1323, 1356, 1372, 1378, 1382, 1410, 1427, 1449, 1457, 1477, 1492, 1501, 1512, 1515, 1551, 1645, 1657, 1696, 1793, 3026, 3029, 3044, 3054, 3074, 3100, 3104, 3109, 3112, 3117, 3159, 3172, 3186, 3196, 3215, 3217, 3256
Zero-point energy: 176.5 kcal/mol
Entropy at 298.15 K (vibrations below 60 cm^-1 counted as 60): 554.8 J/(mol K)
Rotational constants (GHz): 0.560, 0.341, 0.267

34
C=C[C@@H](OC(=O)CC(C)C)c1ccc(F)cc1 C14H17FO2
C -2.8702 -2.3684 0.2509
C -2.1473 -1.9606 1.2907
C -0.7412 -1.4517 1.2278
O -0.3188 -1.4688 -0.1494
C 1.0170 -1.4750 -0.3502
O 1.8224 -1.6114 0.5347
C 1.3359 -1.2484 -1.8005
C 0.8763 0.1359 -2.2739
C 1.2418 0.3255 -3.7396
C 1.4802 1.2399 -1.4141
C -0.6088 -0.0454 1.7635
C 0.4001 0.2759 2.6666
C 0.5585 1.5820 3.1197
C -0.3016 2.5517 2.6411
F -0.1519 3.8173 3.0654
C -1.3128 2.2690 1.7385
C -1.4629 0.9584 1.3059
H -2.4671 -2.3623 -0.7506
H -3.8809 -2.7212 0.3911
H -2.5705 -1.9703 2.2881
H -0.0821 -2.1086 1.7966
H 0.8438 -2.0207 -2.3942
H 2.4140 -1.3508 -1.9172
H -0.2109 0.1747 -2.1750
H 2.3247 0.2947 -3.8715
H 0.8036 -0.4532 -4.3642
H 0.8889 1.2903 -4.1030
H 2.5704 1.2040 -1.4563
H 1.1822 1.1514 -0.3684
H 1.1604 2.2191 -1.7701
H 1.0796 -0.4958 3.0005
H 1.3347 1.8509 3.8204
H -1.9605 3.0613 1.3941
H -2.2469 0.7106 0.6028

## C=C[C@@H](OC(=O)CC(F)(F)F)C(C)=O, C8H9F3O3

Harmonic vibrations (cm^-1): 17, 36, 52, 76, 88, 94, 114, 132, 179, 215, 260, 303, 332, 346, 356, 382, 454, 533, 538, 566, 596, 628, 657, 697, 774, 857, 874, 943, 954, 960, 974, 984, 1020, 1033, 1085, 1142, 1158, 1187, 1204, 1248, 1286, 1305, 1315, 1330, 1363, 1395, 1433, 1461, 1464, 1475, 1485, 1695, 1793, 1816, 3045, 3084, 3090, 3119, 3149, 3153, 3168, 3177, 3245
Zero-point energy: 104.2 kcal/mol
Entropy at 298.15 K (vibrations below 60 cm^-1 counted as 60): 512.9 J/(mol K)
Rotational constants (GHz): 1.417, 0.328, 0.301

23
C=C[C@@H](OC(=O)CC(F)(F)F)C(C)=O C8H9F3O3
C 3.3314 0.5692 0.7041
C 2.3457 0.4221 -0.1772
C 0.9982 -0.1135 0.1848
O 0.0282 0.7943 -0.3401
C -1.2395 0.4858 -0.0146
O -1.5439 -0.3860 0.7517
C -2.1880 1.3770 -0.7730
C -3.5298 1.5358 -0.1068
F -4.2259 0.4040 -0.0685
F -3.4089 1.9879 1.1445
F -4.2622 2.4325 -0.7835
C 0.8038 -1.4991 -0.4498
C 1.3754 -2.6496 0.3234
O 0.2349 -1.6150 -1.5072
H 4.3046 0.9255 0.4012
H 3.1871 0.3404 1.7518
H 2.4879 0.6577 -1.2247
H 0.8852 -0.1956 1.2660
H -1.7479 2.3621 -0.9025
H -2.3415 0.9426 -1.7604
H 2.3639 -2.4045 0.7100
H 1.4203 -3.5330 -0.3048
H 0.7209 -2.8406 1.1755

## C=C[C@@H](OC(=O)CC(F)(F)F)OC(F)(F)F, C7H6F6O3

Harmonic vibrations (cm^-1): 10, 28, 29, 38, 62, 86, 108, 128, 165, 205, 259, 308, 337, 343, 348, 383, 447, 467, 526, 533, 538, 600, 626, 646, 655, 692, 727, 773, 872, 904, 940, 948, 974, 975, 1006, 1024, 1118, 1152, 1157, 1201, 1210, 1238, 1282, 1310, 1312, 1320, 1326, 1374, 1393, 1434, 1459, 1483, 1704, 1823, 3091, 3128, 3146, 3156, 3190, 3253
Zero-point energy: 87.2 kcal/mol
Entropy at 298.15 K (vibrations below 60 cm^-1 counted as 60): 532.4 J/(mol K)
Rotational constants (GHz): 0.894, 0.256, 0.223

22
C=C[C@@H](OC(=O)CC(F)(F)F)OC(F)(F)F C7H6F6O3
C -0.8862 -2.9797 -0.3599
C 0.2215 -2.2908 -0.6160
C 0.1683 -0.8631 -1.0270
O 0.7020 -0.0329 0.0103
C -0.2110 0.5655 0.8049
O -1.3951 0.4044 0.7234
C 0.5048 1.4609 1.7833
C -0.3985 2.0460 2.8381
F -0.9978 1.1008 3.5623
F -1.3400 2.8318 2.3220
F 0.3280 2.7935 3.6811
O 1.0223 -0.6863 -2.1391
C 0.6767 0.3083 -2.9819
F 1.6047 0.3945 -3.9116
F -0.4979 0.0772 -3.5714
F 0.5727 1.4881 -2.3671
H -0.8434 -4.0101 -0.0410
H -1.8618 -2.5237 -0.4564
H 1.2093 -2.7203 -0.5148
H -0.8462 -0.5424 -1.2511
H 0.9719 2.2780 1.2355
H 1.2956 0.9001 2.2766